# Calculated isomers of C13H21N5O (isolated molecules, 298.15 K, from a machine-learned potential, ±0.013 eV)

isomer: relative enthalpy (eV)
C[C@H]1C[C@]2(/N=C/c3nnco3)NCC[C@]12CN(C)C: 0.000
C[C@H]1C[C@]2(/N=C\c3nnco3)NCC[C@]12CN(C)C: 0.253
C[C@H]1C[C@]2(/N=C/c3nnco3)NCC[C@@]12CN(C)C: 1.393
C[C@H]1C[C@]2(/N=C\c3nnco3)NCC[C@@]12CN(C)C: 1.541